Isomers, calculated (isolated molecules, 298.15 K)

**C13H12N2O2 (±1.1 kJ/mol)**

{"isomer": "C=C[C@@H](N/C=C/c1ccc(C#N)cc1)C(=O)O", "delta_h_relative_to_the_lowest_isomer_listed_kj_per_mol": 0.0}
{"isomer": "C=C[C@@H](N/C=C\\c1ccc(C#N)cc1)C(=O)O", "delta_h_relative_to_the_lowest_isomer_listed_kj_per_mol": 2.2}

**C12H16N4O6 (±1.3 kJ/mol)**

{"isomer": "CN[C@@]1(C(=O)c2cnc[nH]2)OC[C@@H](C(=O)O)[C@H]1COC(N)=O", "delta_h_relative_to_the_lowest_isomer_listed_kj_per_mol": 10.2}
{"isomer": "CN[C@@]1(C(=O)c2cnc[nH]2)OC[C@H](C(=O)O)[C@@H]1COC(N)=O", "delta_h_relative_to_the_lowest_isomer_listed_kj_per_mol": 13.2}
{"isomer": "CN[C@@]1(C(=O)c2cnc[nH]2)OC[C@H](C(=O)O)[C@H]1COC(N)=O", "delta_h_relative_to_the_lowest_isomer_listed_kj_per_mol": 7.1}
{"isomer": "CN[C@@]1(C(=O)c2cnc[nH]2)OC[C@@H](C(=O)O)[C@@H]1COC(N)=O", "delta_h_relative_to_the_lowest_isomer_listed_kj_per_mol": 0.0}

**C10H12O (±0.9 kJ/mol)**

{"isomer": "C#C/C=C/O[C@@H](C=C)CC=C", "delta_h_relative_to_the_lowest_isomer_listed_kj_per_mol": 0.0}
{"isomer": "C#C/C=C\\O[C@@H](C=C)CC=C", "delta_h_relative_to_the_lowest_isomer_listed_kj_per_mol": 0.0}

**C11H13NO2 (±1 kJ/mol)**

{"isomer": "COCCC(=O)/N=C/c1ccccc1", "delta_h_relative_to_the_lowest_isomer_listed_kj_per_mol": 0.0}
{"isomer": "COCCC(=O)/N=C\\c1ccccc1", "delta_h_relative_to_the_lowest_isomer_listed_kj_per_mol": 13.0}

**C7H12O3 (±1.9 kJ/mol)**

{"isomer": "COC(=O)CCCCC=O", "delta_h_relative_to_the_lowest_isomer_listed_kj_per_mol": 0.0}
{"isomer": "C=C(COC)CO/C=C\\O", "delta_h_relative_to_the_lowest_isomer_listed_kj_per_mol": 216.6}

**C15H28N5P (±1.3 kJ/mol)**

{"isomer": "CN(C[P@@](C)n1cnnn1)[C@@]12CCCCC[C@@H]1CCCC2", "delta_h_relative_to_the_lowest_isomer_listed_kj_per_mol": 4.9}
{"isomer": "CN(C[P@@](C)n1cnnn1)[C@]12CCCCC[C@@H]1CCCC2", "delta_h_relative_to_the_lowest_isomer_listed_kj_per_mol": 21.8}
{"isomer": "CN(C[P@@](C)n1cnnn1)[C@]12CCCCC[C@H]1CCCC2", "delta_h_relative_to_the_lowest_isomer_listed_kj_per_mol": 0.0}
{"isomer": "CN(C[P@@](C)n1cnnn1)[C@@]12CCCCC[C@H]1CCCC2", "delta_h_relative_to_the_lowest_isomer_listed_kj_per_mol": 35.4}

**C5H7FO2 (±0.8 kJ/mol)**

{"isomer": "C[C@@H]1C[C@@H](F)C(=O)O1", "delta_h_relative_to_the_lowest_isomer_listed_kj_per_mol": 0.0}
{"isomer": "C[C@@H]1C[C@H](F)C(=O)O1", "delta_h_relative_to_the_lowest_isomer_listed_kj_per_mol": 0.1}

**C14H16 (±1 kJ/mol)**

{"isomer": "C=C(C)C(=C)/C=C\\Cc1ccccc1", "delta_h_relative_to_the_lowest_isomer_listed_kj_per_mol": 3.0}
{"isomer": "C=C(C)C(=C)/C=C/Cc1ccccc1", "delta_h_relative_to_the_lowest_isomer_listed_kj_per_mol": 0.0}